Computed bonds broken and formed (gas phase, 298.15 K, bond dissociation enthalpies in kcal/mol, ±0.5 kcal/mol)

C=CCC=NCCC + O → CO + C=CCC=NCC: ΔH 15.0 kcal/mol
  broken: C-C in C=CCC=NCCC 90.4, O-H in O 118.6
  formed: C-O in CO 91.8, C-H in C=CCC=NCC 102.2

C=CCC=NCS + O → C=CCC=NO + CS: ΔH 30.6 kcal/mol
  broken: N-C in C=CCC=NCS 68.5, O-H in O 118.6
  formed: N-O in C=CCC=NO 61.7, C-H in CS 94.8